# Reaction thermochemistry (computed, gas phase, 298.15 K, ±0.04 eV)

reaction: type | ΔH (eV) | Gibbs energy of reaction (eV)
CCc1ccc2cccc([N+](=O)[O-])c2c1 + chlorine (ClCl) ⇌ O=[N+]([O-])c1cccc2ccc(CCCl)cc12 + hydrogen chloride (Cl): chlorination of a saturated carbon | -1.227 | -1.200
CCc1ccc2cccc([N+](=O)[O-])c2c1 + nitric acid (O[N+](=O)[O-]) ⇌ CCc1ccc2c([N+](=O)[O-])ccc([N+](=O)[O-])c2c1 + water (O): nitration of the aromatic ring with nitric acid | -1.064 | -1.006
CCc1ccc2ccccc2c1 + methane (C) ⇌ ethane (CC) + Cc1ccc2ccccc2c1: exchange of groups with methane | 0.110 | 0.061
CCc1ccc2ccccc2c1 + chlorine (ClCl) ⇌ ClCCc1ccc2ccccc2c1 + hydrogen chloride (Cl): chlorination of a saturated carbon | -1.248 | -1.228
CCc1cccc2ccc(-c3ccccc3)cc12 + methane (C) ⇌ ethane (CC) + Cc1cccc2ccc(-c3ccccc3)cc12: exchange of groups with methane | 0.095 | 0.050
CCc1cccc2ccc(-c3ccccc3)cc12 + nitric acid (O[N+](=O)[O-]) ⇌ CCc1cc([N+](=O)[O-])cc2ccc(-c3ccccc3)cc12 + water (O): nitration of the aromatic ring with nitric acid | -1.359 | -1.289
CCc1cccc2ccc(Br)cc12 + methane (C) ⇌ ethane (CC) + Cc1cccc2ccc(Br)cc12: exchange of groups with methane | 0.092 | 0.051
CCc1cccc2ccc(Br)cc12 + chlorine (ClCl) ⇌ CCc1cccc2cc(Cl)c(Br)cc12 + hydrogen chloride (Cl): chlorination of the aromatic ring | -1.173 | -1.145
CCc1cccc2ccc(C#N)cc12 + methane (C) ⇌ ethane (CC) + Cc1cccc2ccc(C#N)cc12: exchange of groups with methane | 0.093 | 0.051
CCc1cccc2ccc(C#N)cc12 + chlorine (ClCl) ⇌ N#Cc1ccc2cccc(CCCl)c2c1 + hydrogen chloride (Cl): chlorination of a saturated carbon | -1.221 | -1.199
CCc1cccc2ccc(C(=O)O)cc12 + nitric acid (O[N+](=O)[O-]) ⇌ CCc1cccc2c([N+](=O)[O-])cc(C(=O)O)cc12 + water (O): nitration of the aromatic ring with nitric acid | -1.115 | -1.053
CCc1cccc2ccc(C(=O)O)cc12 + chlorine (ClCl) ⇌ CCc1c(Cl)ccc2ccc(C(=O)O)cc12 + hydrogen chloride (Cl): chlorination of the aromatic ring | -1.268 | -1.245